Bond lengths and angles, calculated (isolated molecules, atoms numbered as in the SMILES, hydrogens last)

**OB(O)N[C@@H]1CCCCO1**

bond: length (Å)
O1-B2: 1.369
B2-O3: 1.371
B2-N4: 1.423
N4-C5: 1.429
C5-C6: 1.524
C6-C7: 1.525
C7-C8: 1.523
C8-C9: 1.517
C9-O10: 1.422
O10-C5: 1.431
O1-H11: 0.963
O3-H12: 0.957
N4-H13: 1.003
C5-H14: 1.097
C6-H15: 1.090
C6-H16: 1.093
C7-H17: 1.094
C7-H18: 1.090
C8-H19: 1.091
C8-H20: 1.092
C9-H21: 1.097
C9-H22: 1.088

angle: value (degrees)
O1-B2-O3: 119.7
O1-B2-N4: 122.6
O3-B2-N4: 117.7
B2-N4-C5: 125.4
N4-C5-C6: 113.1
N4-C5-O10: 107.8
C6-C5-O10: 109.8
C5-C6-C7: 111.2
C6-C7-C8: 109.8
C7-C8-C9: 109.5
C8-C9-O10: 111.6
C9-O10-C5: 112.3

**OB(O)NCc1cnnc(OC(F)(F)F)c1S**

bond: length (Å)
O1-B2: 1.373
B2-O3: 1.371
B2-N4: 1.416
N4-C5: 1.451
C5-C6: 1.507
C6:C7: 1.400
C7:N8: 1.323
N8:N9: 1.338
N9:C10: 1.307
C10-O11: 1.375
O11-C12: 1.368
C12-F13: 1.325
C12-F14: 1.320
C12-F15: 1.320
C10:C16: 1.405
C16-S17: 1.752
C16:C6: 1.382
O1-H18: 0.956
O3-H19: 0.958
N4-H20: 1.005
C5-H21: 1.087
C5-H22: 1.092
C7-H23: 1.082
S17-H24: 1.336

angle: value (degrees)
O1-B2-O3: 118.2
O1-B2-N4: 124.1
O3-B2-N4: 117.7
B2-N4-C5: 122.7
N4-C5-C6: 112.2
C5-C6-C7: 121.1
C5-C6-C16: 122.1
C7-C6-C16: 116.8
C6-C7-N8: 124.7
C7-N8-N9: 118.3
N8-N9-C10: 119.6
N9-C10-O11: 119.1
N9-C10-C16: 125.4
O11-C10-C16: 115.5

**OB(O)NCc1nnsn1**

bond: length (Å)
O1-B2: 1.367
B2-O3: 1.370
B2-N4: 1.422
N4-C5: 1.444
C5-C6: 1.501
C6:N7: 1.371
N7:N8: 1.295
N8:S9: 1.649
S9:N10: 1.618
N10:C6: 1.318
O1-H11: 0.964
O3-H12: 0.958
N4-H13: 1.003
C5-H14: 1.092
C5-H15: 1.086

angle: value (degrees)
O1-B2-O3: 119.4
O1-B2-N4: 123.6
O3-B2-N4: 117.0
B2-N4-C5: 125.8
N4-C5-C6: 112.5
C5-C6-N7: 119.1
C5-C6-N10: 124.3
N7-C6-N10: 116.6
C6-N7-N8: 112.0
N7-N8-S9: 108.6
N8-S9-N10: 96.9
S9-N10-C6: 106.0

**OB(O)NNc1sccc1NCc1cccc(COC2CCC2)c1**

bond: length (Å)
O1-B2: 1.367
B2-O3: 1.372
B2-N4: 1.414
N4-N5: 1.420
N5-C6: 1.418
C6:S7: 1.743
S7:C8: 1.706
C8:C9: 1.360
C9:C10: 1.432
C10-N11: 1.394
N11-C12: 1.451
C12-C13: 1.516
C13:C14: 1.399
C14:C15: 1.386
C15:C16: 1.394
C16:C17: 1.388
C17-C18: 1.508
C18-O19: 1.416
O19-C20: 1.406
C20-C21: 1.545
C21-C22: 1.546
C22-C23: 1.547
C17:C24: 1.397
C10:C6: 1.375
C24:C13: 1.387
C23-C20: 1.529
O1-H25: 0.957
O3-H26: 0.961
N4-H27: 1.008
N5-H28: 1.013
C8-H29: 1.077
C9-H30: 1.081
N11-H31: 1.008
C12-H32: 1.086
C12-H33: 1.091
C14-H34: 1.083
C15-H35: 1.081
C16-H36: 1.083
C18-H37: 1.090
C18-H38: 1.096
C20-H39: 1.097
C21-H40: 1.090
C21-H41: 1.089
C22-H42: 1.089
C22-H43: 1.087
C23-H44: 1.090
C23-H45: 1.087
C24-H46: 1.083

angle: value (degrees)
O1-B2-O3: 120.4
O1-B2-N4: 118.1
O3-B2-N4: 121.5
B2-N4-N5: 120.9
N4-N5-C6: 112.8
N5-C6-S7: 119.3
N5-C6-C10: 129.5
S7-C6-C10: 111.2
C6-S7-C8: 92.0
S7-C8-C9: 111.6
C8-C9-C10: 113.7
C9-C10-N11: 120.5
C9-C10-C6: 111.4
N11-C10-C6: 128.0

**OB(O)Nc1cnnnc1**

bond: length (Å)
O1-B2: 1.360
B2-O3: 1.367
B2-N4: 1.435
N4-C5: 1.385
C5:C6: 1.390
C6:N7: 1.327
N7:N8: 1.325
N8:N9: 1.319
N9:C10: 1.334
C10:C5: 1.391
O1-H11: 0.959
O3-H12: 0.956
N4-H13: 1.007
C6-H14: 1.084
C10-H15: 1.077

angle: value (degrees)
O1-B2-O3: 118.6
O1-B2-N4: 119.6
O3-B2-N4: 121.8
B2-N4-C5: 129.9
N4-C5-C6: 120.6
N4-C5-C10: 125.6
C6-C5-C10: 113.8
C5-C6-N7: 123.1
C6-N7-N8: 119.9
N7-N8-N9: 120.4
N8-N9-C10: 121.1
N9-C10-C5: 121.7

**OB(O)OB(O)[C@@H](O)c1nnc(OC(F)(F)F)o1**

bond: length (Å)
O1-B2: 1.351
B2-O3: 1.357
B2-O4: 1.396
O4-B5: 1.352
B5-O6: 1.354
B5-C7: 1.610
C7-O8: 1.422
C7-C9: 1.490
C9:N10: 1.287
N10:N11: 1.403
N11:C12: 1.281
C12-O13: 1.335
O13-C14: 1.382
C14-F15: 1.313
C14-F16: 1.317
C14-F17: 1.317
C12:O18: 1.340
O18:C9: 1.367
O1-H19: 0.961
O3-H20: 0.957
O6-H21: 0.972
C7-H22: 1.098
O8-H23: 0.960

angle: value (degrees)
O1-B2-O3: 118.3
O1-B2-O4: 123.7
O3-B2-O4: 117.9
B2-O4-B5: 128.0
O4-B5-O6: 121.1
O4-B5-C7: 115.9
O6-B5-C7: 123.0
B5-C7-O8: 108.5
B5-C7-C9: 113.3
O8-C7-C9: 110.5
C7-C9-N10: 129.2
C7-C9-O18: 119.0
N10-C9-O18: 111.8
C9-N10-N11: 107.5